## Calculated electron affinities of radicals (isolated molecules, 298.15 K, ±0.5 kcal/mol)

| radical | anion | electron affinity (kcal/mol) |
| --- | --- | --- |
| [O]Cc1ccc([N+](=O)[O-])nc1 | O=[N+]([O-])c1ccc(C[O-])cn1 | 66.1 |
| O=Cc1ccc([S])nc1 | O=Cc1ccc([S-])nc1 | 74.1 |
| O=[N+]([O-])c1ccc([S])cn1 | O=[N+]([O-])c1ccc([S-])cn1 | 77.6 |
| [O]c1ccc([N+](=O)[O-])cn1 | O=[N+]([O-])c1ccc([O-])nc1 | 87.1 |